# Enthalpies of homolysis (computed, isolated molecules, 298.15 K, ±0.02 eV)

## Cc1ccc(CC(C(=O)O)S(C)(=O)=O)cc1

{"bond": "C-H", "radicals_formed": "Cc1c[c]c(CC(C(=O)O)S(C)(=O)=O)cc1 + [H] (hydrogen atom)", "enthalpy_of_homolysis_ev": 4.907}
{"bond": "C-H", "radicals_formed": "Cc1[c]cc(CC(C(=O)O)S(C)(=O)=O)cc1 + [H] (hydrogen atom)", "enthalpy_of_homolysis_ev": 4.887}
{"bond": "O-H", "radicals_formed": "Cc1ccc(CC(C([O])=O)S(C)(=O)=O)cc1 + [H] (hydrogen atom)", "enthalpy_of_homolysis_ev": 4.842}
{"bond": "C-O", "radicals_formed": "Cc1ccc(CC([C]=O)S(C)(=O)=O)cc1 + [OH] (hydroxyl radical)", "enthalpy_of_homolysis_ev": 4.793}
{"bond": "C-H", "radicals_formed": "[CH2]S(=O)(=O)C(Cc1ccc(C)cc1)C(=O)O + [H] (hydrogen atom)", "enthalpy_of_homolysis_ev": 4.530}
{"bond": "C-C", "radicals_formed": "[CH3] (methyl radical) + CS(=O)(=O)C(Cc1cc[c]cc1)C(=O)O", "enthalpy_of_homolysis_ev": 4.496}
{"bond": "C-C", "radicals_formed": "Cc1cc[c]cc1 + [CH2]C(C(=O)O)S(C)(=O)=O", "enthalpy_of_homolysis_ev": 4.477}
{"bond": "C-H", "radicals_formed": "Cc1ccc(C[C](C(=O)O)S(C)(=O)=O)cc1 + [H] (hydrogen atom)", "enthalpy_of_homolysis_ev": 4.039}
{"bond": "C-H", "radicals_formed": "Cc1ccc([CH]C(C(=O)O)S(C)(=O)=O)cc1 + [H] (hydrogen atom)", "enthalpy_of_homolysis_ev": 3.903}
{"bond": "C-H", "radicals_formed": "[CH2]c1ccc(CC(C(=O)O)S(C)(=O)=O)cc1 + [H] (hydrogen atom)", "enthalpy_of_homolysis_ev": 3.886}
{"bond": "C-C", "radicals_formed": "Cc1ccc(C[CH]S(C)(=O)=O)cc1 + O=[C]O", "enthalpy_of_homolysis_ev": 3.873}
{"bond": "C-C", "radicals_formed": "[CH2]c1ccc(C)cc1 + CS(=O)(=O)[CH]C(=O)O", "enthalpy_of_homolysis_ev": 3.391}
{"bond": "C-S", "radicals_formed": "Cc1ccc(CC(C(=O)O)[S](=O)=O)cc1 + [CH3] (methyl radical)", "enthalpy_of_homolysis_ev": 3.173}
{"bond": "C-S", "radicals_formed": "Cc1ccc(C[CH]C(=O)O)cc1 + C[S](=O)=O", "enthalpy_of_homolysis_ev": 2.740}

## Cc1ccc(CCC(=O)O)cc1

{"bond": "C-H", "radicals_formed": "Cc1[c]cc(CCC(=O)O)cc1 + [H] (hydrogen atom)", "enthalpy_of_homolysis_ev": 4.874}
{"bond": "C-H", "radicals_formed": "Cc1c[c]c(CCC(=O)O)cc1 + [H] (hydrogen atom)", "enthalpy_of_homolysis_ev": 4.861}
{"bond": "O-H", "radicals_formed": "Cc1ccc(CCC([O])=O)cc1 + [H] (hydrogen atom)", "enthalpy_of_homolysis_ev": 4.753}
{"bond": "C-O", "radicals_formed": "Cc1ccc(CC[C]=O)cc1 + [OH] (hydroxyl radical)", "enthalpy_of_homolysis_ev": 4.737}
{"bond": "C-C", "radicals_formed": "[CH3] (methyl radical) + O=C(O)CCc1cc[c]cc1", "enthalpy_of_homolysis_ev": 4.477}
{"bond": "C-C", "radicals_formed": "Cc1cc[c]cc1 + [CH2]CC(=O)O", "enthalpy_of_homolysis_ev": 4.473}
{"bond": "C-H", "radicals_formed": "Cc1ccc(C[CH]C(=O)O)cc1 + [H] (hydrogen atom)", "enthalpy_of_homolysis_ev": 4.077}
{"bond": "C-C", "radicals_formed": "[CH2]Cc1ccc(C)cc1 + O=[C]O", "enthalpy_of_homolysis_ev": 4.060}
{"bond": "C-H", "radicals_formed": "[CH2]c1ccc(CCC(=O)O)cc1 + [H] (hydrogen atom)", "enthalpy_of_homolysis_ev": 3.874}
{"bond": "C-H", "radicals_formed": "Cc1ccc([CH]CC(=O)O)cc1 + [H] (hydrogen atom)", "enthalpy_of_homolysis_ev": 3.823}
{"bond": "C-C", "radicals_formed": "[CH2]c1ccc(C)cc1 + [CH2]C(=O)O", "enthalpy_of_homolysis_ev": 3.209}

## N#CC(CB(O)O)C(=O)O

{"bond": "B-O", "radicals_formed": "N#CC(C[B]O)C(=O)O + [OH] (hydroxyl radical)", "enthalpy_of_homolysis_ev": 6.489}
{"bond": "O-H", "radicals_formed": "N#CC(CB([O])O)C(=O)O + [H] (hydrogen atom)", "enthalpy_of_homolysis_ev": 5.046}
{"bond": "O-H", "radicals_formed": "N#CC(CB(O)O)C([O])=O + [H] (hydrogen atom)", "enthalpy_of_homolysis_ev": 4.854}
{"bond": "C-O", "radicals_formed": "N#CC([C]=O)CB(O)O + [OH] (hydroxyl radical)", "enthalpy_of_homolysis_ev": 4.806}
{"bond": "C-B", "radicals_formed": "[CH2]C(C#N)C(=O)O + O[B]O", "enthalpy_of_homolysis_ev": 4.651}
{"bond": "C-C", "radicals_formed": "[C]#N + O=C(O)[CH]CB(O)O", "enthalpy_of_homolysis_ev": 4.565}
{"bond": "C-H", "radicals_formed": "N#CC([CH]B(O)O)C(=O)O + [H] (hydrogen atom)", "enthalpy_of_homolysis_ev": 4.231}
{"bond": "C-H", "radicals_formed": "N#C[C](CB(O)O)C(=O)O + [H] (hydrogen atom)", "enthalpy_of_homolysis_ev": 3.752}
{"bond": "C-C", "radicals_formed": "N#C[CH]CB(O)O + O=[C]O", "enthalpy_of_homolysis_ev": 3.465}
{"bond": "C-C", "radicals_formed": "N#C[CH]C(=O)O + [CH2]B(O)O", "enthalpy_of_homolysis_ev": 3.350}

## N#CC(CCCO)C(=O)O

{"bond": "O-H", "radicals_formed": "N#CC(CCCO)C([O])=O + [H] (hydrogen atom)", "enthalpy_of_homolysis_ev": 4.778}
{"bond": "C-O", "radicals_formed": "N#CC([C]=O)CCCO + [OH] (hydroxyl radical)", "enthalpy_of_homolysis_ev": 4.771}
{"bond": "C-C", "radicals_formed": "[C]#N + O=C(O)[CH]CCCO", "enthalpy_of_homolysis_ev": 4.750}
{"bond": "O-H", "radicals_formed": "N#CC(CCC[O])C(=O)O + [H] (hydrogen atom)", "enthalpy_of_homolysis_ev": 4.571}
{"bond": "C-H", "radicals_formed": "N#CC([CH]CCO)C(=O)O + [H] (hydrogen atom)", "enthalpy_of_homolysis_ev": 4.364}
{"bond": "C-H", "radicals_formed": "N#CC(C[CH]CO)C(=O)O + [H] (hydrogen atom)", "enthalpy_of_homolysis_ev": 4.330}
{"bond": "C-O", "radicals_formed": "[CH2]CCC(C#N)C(=O)O + [OH] (hydroxyl radical)", "enthalpy_of_homolysis_ev": 4.131}
{"bond": "C-H", "radicals_formed": "N#CC(CC[CH]O)C(=O)O + [H] (hydrogen atom)", "enthalpy_of_homolysis_ev": 4.120}
{"bond": "C-C", "radicals_formed": "[CH2]C(C#N)C(=O)O + [CH2]CO", "enthalpy_of_homolysis_ev": 4.004}
{"bond": "C-H", "radicals_formed": "N#C[C](CCCO)C(=O)O + [H] (hydrogen atom)", "enthalpy_of_homolysis_ev": 3.801}
{"bond": "C-C", "radicals_formed": "[CH2]CC(C#N)C(=O)O + [CH2]O", "enthalpy_of_homolysis_ev": 3.785}
{"bond": "C-C", "radicals_formed": "N#C[CH]C(=O)O + [CH2]CCO", "enthalpy_of_homolysis_ev": 3.499}
{"bond": "C-C", "radicals_formed": "N#C[CH]CCCO + O=[C]O", "enthalpy_of_homolysis_ev": 3.462}